# Conformers, calculated (gas phase, atoms numbered as in the SMILES, hydrogens last, ±0.1 kcal/mol)

## C#C/C=C\C=N\C(C)=O

conformer  shape                                relative energy (kcal/mol)
1          C3-C4-C5-N6 178°; C5-N6-C7-C8 136°   0.00
2          C3-C4-C5-N6 -180°; C5-N6-C7-C8 179°  0.99
3          C3-C4-C5-N6 8°; C5-N6-C7-C8 137°     4.34

## O=[N+]([O-])/C(Cc1ccc(F)cc1)=N\O

conformer  shape                                                                                                    relative energy (kcal/mol)
1          O1-N2-C4-C5 -9°; N2-C4-C5-C6 -72°; C4-C5-C6-C7 -66°; C4-N13-O14-H21 3°; hydrogen bond O14-H···O3 1.69 Å  0.00
2          O1-N2-C4-C5 66°; N2-C4-C5-C6 57°; C4-C5-C6-C7 82°; C4-N13-O14-H21 179°                                   0.88
3          O1-N2-C4-C5 -108°; N2-C4-C5-C6 59°; C4-C5-C6-C7 71°; C4-N13-O14-H21 179°                                 0.92
4          O1-N2-C4-C5 92°; N2-C4-C5-C6 179°; C4-C5-C6-C7 92°; C4-N13-O14-H21 -180°                                 2.03

## C[S@@](=O)[C@@H](CO)CS(C)(=O)=O

conformer  shape                                                                                                                       relative energy (kcal/mol)
1          C1-S2-C4-C5 -172°; S2-C4-C5-O6 76°; C4-C5-O6-H18 -56°; S2-C4-C7-S8 180°; C4-C7-S8-C9 92°; hydrogen bond O6-H···O3 1.99 Å    0.00
2          C1-S2-C4-C5 180°; S2-C4-C5-O6 73°; C4-C5-O6-H18 -51°; S2-C4-C7-S8 118°; C4-C7-S8-C9 177°; hydrogen bond O6-H···O3 2.05 Å    0.07
3          C1-S2-C4-C5 82°; S2-C4-C5-O6 79°; C4-C5-O6-H18 84°; S2-C4-C7-S8 177°; C4-C7-S8-C9 -168°; hydrogen bond O6-H···O11 2.03 Å    0.45
4          C1-S2-C4-C5 -58°; S2-C4-C5-O6 89°; C4-C5-O6-H18 86°; S2-C4-C7-S8 169°; C4-C7-S8-C9 -169°; hydrogen bond O6-H···O11 2.06 Å   0.97
5          C1-S2-C4-C5 79°; S2-C4-C5-O6 -139°; C4-C5-O6-H18 -70°; S2-C4-C7-S8 166°; C4-C7-S8-C9 -70°; hydrogen bond O6-H···O10 1.94 Å  1.81

## Nc1cccc(CCO)c1

conformer  shape                                                                     relative energy (kcal/mol)
1          H11-N1-C2-C3 156°; C5-C6-C7-C8 84°; C6-C7-C8-O9 62°; C7-C8-O9-H20 -58°    0.00
2          H11-N1-C2-C3 26°; C5-C6-C7-C8 90°; C6-C7-C8-O9 -180°; C7-C8-O9-H20 179°   1.45
3          H11-N1-C2-C3 27°; C5-C6-C7-C8 86°; C6-C7-C8-O9 -179°; C7-C8-O9-H20 -64°   1.59
4          H11-N1-C2-C3 -27°; C5-C6-C7-C8 102°; C6-C7-C8-O9 71°; C7-C8-O9-H20 -175°  1.88
5          H11-N1-C2-C3 27°; C5-C6-C7-C8 76°; C6-C7-C8-O9 -71°; C7-C8-O9-H20 170°    2.25